## Bond strengths, calculated (isolated molecules, 298.15 K, from a machine-learned potential, ±0.5 kcal/mol)

### O=C(C=CCF)CO

bond: radicals formed | bond dissociation enthalpy (kcal/mol)
C-C: O=[C]CO + [CH]=CCF | 100.0
C-C: [CH]=CC(=O)CO + [CH2]F | 102.8
C-F: [CH2]C=CC(=O)CO + fluorine atom, [F] | 94.3
C-C: O=[C]C=CCF + [CH2]O | 82.9
C-O: [CH2]C(=O)C=CCF + hydroxyl radical, [OH] | 89.8
C-H: O=C([C]=CCF)CO + hydrogen atom, [H] | 111.3
C-H: O=C(C=[C]CF)CO + hydrogen atom, [H] | 110.6
C-H: O=C(C=C[CH]F)CO + hydrogen atom, [H] | 81.0
C-H: O=C([CH]O)C=CCF + hydrogen atom, [H] | 79.6
O-H: [O]CC(=O)C=CCF + hydrogen atom, [H] | 108.7

### OB(O)c1nnsn1

B-O: hydroxyl radical, [OH] + O[B]c1nnsn1 | 147.2
C-B: O[B]O + [c]1nnsn1 | 118.1
O-H: [O]B(O)c1nnsn1 + hydrogen atom, [H] | 113.2

### CC1COC(Cl)C1

C-C: methyl radical, [CH3] + ClC1C[CH]CO1 | 88.2
C-Cl: CC1C[CH]OC1 + chlorine atom, [Cl] | 83.7
C-H: [CH2]C1COC(Cl)C1 + hydrogen atom, [H] | 101.5
C-H: C[C]1COC(Cl)C1 + hydrogen atom, [H] | 96.5
C-H: CC1[CH]OC(Cl)C1 + hydrogen atom, [H] | 96.0
C-H: CC1CO[C](Cl)C1 + hydrogen atom, [H] | 96.2
C-H: CC1[CH]C(Cl)OC1 + hydrogen atom, [H] | 97.7

### C#CC1CCC1C(N)=O

C-C: [C]#C + NC(=O)C1[CH]CC1 | 127.1
C-C: C#CC1[CH]CC1 + N[C]=O | 89.9
C-N: C#CC1CCC1[C]=O + amino radical, [NH2] | 99.2
C-H: [C]#CC1CCC1C(N)=O + hydrogen atom, [H] | 132.6
C-H: C#C[C]1CCC1C(N)=O + hydrogen atom, [H] | 88.2
C-H: C#CC1[CH]CC1C(N)=O + hydrogen atom, [H] | 101.6
C-H: C#CC1C[CH]C1C(N)=O + hydrogen atom, [H] | 101.4
C-H: C#CC1CC[C]1C(N)=O + hydrogen atom, [H] | 94.5
N-H: C#CC1CCC1C([NH])=O + hydrogen atom, [H] | 112.6

### OCCCCCO

C-O: hydroxyl radical, [OH] + [CH2]CCCCO | 94.8
C-C: [CH2]O + [CH2]CCCO | 87.0
C-C: [CH2]CO + [CH2]CCO | 89.9
O-H: [O]CCCCCO + hydrogen atom, [H] | 104.9
C-H: O[CH]CCCCO + hydrogen atom, [H] | 95.7
C-H: OC[CH]CCCO + hydrogen atom, [H] | 98.1
C-H: OCC[CH]CCO + hydrogen atom, [H] | 96.5

### CC(CCC#N)C(=O)O

C-C: methyl radical, [CH3] + N#CCC[CH]C(=O)O | 84.4
C-C: C[CH]C(=O)O + [CH2]CC#N | 83.8
C-C: [CH2]C(C)C(=O)O + [CH2]C#N | 84.5
C-C: [CH2]CC(C)C(=O)O + [C]#N | 121.9
C-C: C[CH]CCC#N + O=[C]O | 91.9
C-O: CC([C]=O)CCC#N + hydroxyl radical, [OH] | 109.9
C-H: [CH2]C(CCC#N)C(=O)O + hydrogen atom, [H] | 103.3
C-H: C[C](CCC#N)C(=O)O + hydrogen atom, [H] | 90.7
C-H: CC([CH]CC#N)C(=O)O + hydrogen atom, [H] | 102.0
C-H: CC(C[CH]C#N)C(=O)O + hydrogen atom, [H] | 93.8
O-H: CC(CCC#N)C([O])=O + hydrogen atom, [H] | 110.6